Geometry (computed, gas phase, Å, at the energy minimum)

18
C6H9NOS
C 0.620 1.076 -1.970
C -0.946 -1.762 -0.074
C 0.115 0.957 1.772
H 1.152 0.702 1.969
H -0.378 1.482 -2.121
H 0.721 0.145 -2.521
H -0.537 -2.655 1.776
N 0.013 1.278 0.375
H -1.920 -1.848 -2.120
C 0.929 0.800 -0.522
H 0.750 -1.613 1.160
O 1.942 0.221 -0.173
H 1.355 1.780 -2.352
H -0.888 1.549 0.022
C -0.330 -1.726 1.246
S -0.965 -0.395 2.312
H -0.172 1.808 2.385
C -1.462 -1.801 -1.163
SMILES: C#CCSCNC(C)=O